**Computed proton affinities of COC(=O)c1ccc(CO)cc1 (gas phase, 298.15 K, ±0.5 kcal/mol)**

ion formed	atom	proton affinity (kcal/mol)
COC(=[OH+])c1ccc(CO)cc1	O	205.5
COC(=O)c1ccc(C[OH2+])cc1	O	188.6